Deprotonation enthalpies (calculated, gas phase, 298.15 K, ±2 kJ/mol)

**COc1ccc(O)nn1**

{"ion_formed": "COc1ccc([O-])nn1", "atom": "O", "deprotonation_enthalpy_kj_per_mol": 1444}

**CSc1ccc(S)nn1**

{"ion_formed": "CSc1ccc([S-])nn1", "atom": "S", "deprotonation_enthalpy_kj_per_mol": 1394}